**Bond strengths, calculated (isolated molecules, 298.15 K, some bonds left out, ±1.9 kJ/mol)**

**ON=Cc1cnc[nH]1**

bond: radicals formed; bond dissociation enthalpy (kJ/mol)
- N-O: [OH] + [N]=Cc1cnc[nH]1; 271
- O-H: [O]N=Cc1cnc[nH]1 + [H]; 356
- N-H: ON=CC1=CN=C[N]1 + [H]; 395
- C-H: ON=Cc1[c]nc[nH]1 + [H]; 490
- C-H: ON=Cc1cn[c][nH]1 + [H]; 490
- C-C: [CH]=NO + [c]1cnc[nH]1; 516

**ON=Cc1cncnc1CCCc1ccnc2ncnnc12**

- N-O: [OH] + [N]=Cc1cncnc1CCCc1ccnc2ncnnc12; 260
- C-C: [CH2]Cc1ncncc1C=NO + [CH2]c1ccnc2ncnnc12; 335
- C-C: [CH2]c1ncncc1C=NO + [CH2]Cc1ccnc2ncnnc12; 343
- O-H: [O]N=Cc1cncnc1CCCc1ccnc2ncnnc12 + [H]; 354
- C-H: ON=Cc1cncnc1CC[CH]c1ccnc2ncnnc12 + [H]; 361
- C-H: ON=Cc1cncnc1[CH]CCc1ccnc2ncnnc12 + [H]; 367
- C-H: ON=Cc1cncnc1C[CH]Cc1ccnc2ncnnc12 + [H]; 420
- C-H: ON=[C]c1cncnc1CCCc1ccnc2ncnnc12 + [H]; 427
- C-C: ON=Cc1[c]ncnc1 + [CH2]CCc1ccnc2ncnnc12; 429
- C-H: ON=Cc1cncnc1CCCc1c[c]nc2ncnnc12 + [H]; 444
- C-H: ON=Cc1[c]ncnc1CCCc1ccnc2ncnnc12 + [H]; 447
- C-H: ON=Cc1cn[c]nc1CCCc1ccnc2ncnnc12 + [H]; 455
- C-C: [CH2]CCc1ncncc1C=NO + [c]1ccnc2ncnnc12; 456
- C-H: ON=Cc1cncnc1CCCc1ccnc2n[c]nnc12 + [H]; 461
- C-C: [CH]=NO + [c]1cncnc1CCCc1ccnc2ncnnc12; 470
- C-H: ON=Cc1cncnc1CCCc1[c]cnc2ncnnc12 + [H]; 474

**ON=Cc1cnco1**

- N-O: [OH] + [N]=Cc1cnco1; 272
- O-H: [O]N=Cc1cnco1 + [H]; 353
- C-H: ON=[C]c1cnco1 + [H]; 449
- C-H: ON=Cc1cn[c]o1 + [H]; 498
- C-H: ON=Cc1[c]nco1 + [H]; 502
- C-C: [CH]=NO + [c]1cnco1; 509